**Geometry (calculated, isolated molecules, Å, at the energy minimum)**

26
C11H12O3
C -0.1537 1.3580 1.0748
C 0.9023 -1.4966 -1.1976
C 2.1142 0.3775 0.7852
O -3.4092 0.6156 -0.2629
H 4.5201 1.4196 0.9469
H 1.9272 -1.2467 -1.4239
O 2.8785 -0.5236 0.5329
H -3.8573 -1.3367 -0.8007
H -3.6357 -0.2031 -2.1581
C -1.5098 1.4016 0.8353
H 0.2878 2.0528 1.7717
H -5.0775 -0.0866 -1.1272
C -1.2678 -0.4221 -0.7237
C 0.1085 -0.4903 -0.4688
C 3.8834 1.4835 1.8253
C 0.6720 0.4181 0.4418
H 1.0434 -3.3862 -2.1089
H 4.0937 0.6403 2.4780
C -4.0172 -0.3131 -1.1423
H -2.1476 2.1219 1.3257
H -1.6823 -1.0882 -1.4633
H 4.0412 2.4213 2.3457
H -0.5720 -3.0144 -1.2964
C -2.0737 0.5013 -0.0714
C 0.4257 -2.6904 -1.5610
O 2.5059 1.4865 1.4427

Structure: C=Cc1cc(OC)ccc1C(=O)OC

32
C14H18
H 2.5800 0.2101 1.5394
H 3.6233 0.7979 -2.0172
C -3.5185 1.3428 0.6083
C 2.0809 0.3554 -0.5787
H 2.2212 -0.7132 -0.7493
H 2.7874 1.8175 0.8496
H 1.9914 0.8651 -2.6912
H -1.7631 3.0118 -0.5004
C 0.5733 -2.7943 -0.5157
H -5.4213 0.8234 1.3369
H 0.5932 2.6026 -1.0256
C -0.1791 -0.4332 0.2725
C -1.5119 -0.1787 0.5728
H 0.1799 -2.5324 -1.4869
H 3.9624 0.5469 0.4896
H -3.8459 2.3448 0.3532
H -4.1507 -0.5075 1.4327
C 0.6091 0.5814 -0.3096
H -0.1987 -3.7615 1.3338
C 2.5939 1.0915 -1.8124
H -1.4658 -2.9220 0.3343
C 2.9033 0.7512 0.6507
C -0.4210 -3.0123 0.5898
H 1.4699 -3.3956 -0.5276
C -1.3256 2.0467 -0.2788
H 2.5893 2.1718 -1.6661
H -2.0937 -0.9627 1.0374
H 1.2258 -1.7510 1.2982
C -4.4059 0.5055 1.1545
C 0.0117 1.8100 -0.5757
C -2.1119 1.0556 0.3032
C 0.4171 -1.7673 0.5781

Structure: C=Cc1ccc(C(C)C)c(C2CC2)c1